# Acidities (computed, gas phase, 298.15 K, from a machine-learned potential, ±0.02 eV)

## CC(O)(C#N)C(F)(F)F

ion formed: atom; deprotonation enthalpy (eV)
- CC([O-])(C#N)C(F)(F)F: O; 14.829

## CC=CC(=O)CC

- CC=CC(=O)[CH-]C: C; 15.809

## CCC1CC(C)OC1=O

- CC[C-]1CC(C)OC1=O: C; 15.991

## C#CN1CC(S)CC1=O

- C#CN1CC([S-])CC1=O: S; 14.609
- C#CN1CC(S)[CH-]C1=O: C; 15.365
- [C-]#CN1CC(S)CC1=O: C; 16.002